# Computed isomers (isolated molecules, 298.15 K, machine-learned potential, ±0.3 kcal/mol)

## C7H7NO3

isomer                        ΔH relative to the lowest isomer listed (kcal/mol)
N#CC[C@@H]1C(=O)OC[C@H]1C=O   0.0
N#CC[C@@H]1C(=O)OC[C@@H]1C=O  1.0

## C5H9NO

isomer           ΔH relative to the lowest isomer listed (kcal/mol)
NC(=O)CC1CC1     0.0
C=C(C)/C=N/CO    17.4
C#C[C@@H](N)COC  49.8